Reaction energies (calculated, isolated molecules, 298.15 K, ±2 kJ/mol)

reaction: type; ΔH (kJ/mol)
FC(F)(F)C1OC1S + C -> CC1OC1S + FC(F)F: exchange of groups with methane; 16.6
FC(F)(F)C1OC1S + O -> OC(S)C(O)C(F)(F)F: opening of the epoxide with water; -104.6
FC(F)(F)C1OC1S + ClCl -> FC(F)(F)C1(Cl)OC1S + Cl: chlorination of a saturated carbon; -112.9
FC(F)(F)C1OC1S + ClCl -> FC(F)(F)C1OC1(S)Cl + Cl: chlorination of a saturated carbon; -102.5
Fc1cc(F)on1 + O[N+](=O)[O-] -> O=[N+]([O-])c1c(F)noc1F + O: nitration of the aromatic ring with nitric acid; -69.3
Fc1cc(F)on1 + ClCl -> Fc1noc(F)c1Cl + Cl: chlorination of the aromatic ring; -87.3
C=CC1CCC=C1Cl + [H][H] -> C=CC1CCCC1Cl: hydrogenation of the C=C bond; -116.6
C=CC1CCC=C1Cl + Cl -> C=CC1CCC(Cl)C1Cl: addition of hydrogen chloride to the C=C bond; -59.7
C=CC1CCC=C1Cl + ClCl -> C=CC1C(Cl)=CCC1Cl + Cl: chlorination of a saturated carbon; -125.3
C=CC1CCC=C1Cl + O -> C=CC1CCCC1(O)Cl: addition of water to the C=C bond; -62.5